# Isomers, computed (gas phase, 298.15 K)

## C11H11NS (±2 kJ/mol)

isomer: ΔH relative to the lowest isomer listed (kJ/mol)
CSc1ccc2ccccc2c1N: 0
C[C@H](c1ccccc1)c1cscn1: 43
c1ccc(CNc2ccsc2)cc1: 84
CN(c1ccccc1)c1ccsc1: 101

## C12H11NO (±3 kJ/mol)

CC(=O)c1cc(C)c2cnccc2c1: 0
O[C@H](c1ccccc1)c1ccccn1: 40
OCc1ccncc1-c1ccccc1: 56
C=C(C)[C@H]1O[C@@H]1c1ccc(C#N)cc1: 196

## C12H14S (±1 kJ/mol)

C=C[C@H](C)S/C=C/c1ccccc1: 0
C=C[C@H](C)S/C=C\c1ccccc1: 2

## C7H10N2O (±0.8 kJ/mol)

C=C/N=C/C=C\NC(C)=O: 0
C=C/N=C/C=C/NC(C)=O: 19
C=C/N=C\C=C\NC(C)=O: 36
C=C/N=C\C=C/NC(C)=O: 41